## Calculated isomers (gas phase, 298.15 K, ±0.9 kJ/mol)

### C6H10O3

isomer: relative enthalpy (kJ/mol)
- COC/C=C/C(=O)CO: 0.0
- COC/C=C\C(=O)CO: 4.6

### C6H11F2NO2

- CO/C(CCO)=N/CC(F)F: 0.0
- CO/C(CCO)=N\CC(F)F: 2.6

### C10H14N2

- c1n[nH]c2c1CC[C@@H]1CCC[C@H]21: 0.0
- c1n[nH]c2c1CC[C@@H]1CCC[C@@H]21: 8.9

### C9H15F2NO2

- COC(=O)[C@@H]1CC[C@@](N)(C(C)(F)F)C1: 0.0
- COC(=O)[C@@H]1CC[C@](N)(C(C)(F)F)C1: 0.8